# Calculated isomers (isolated molecules, 298.15 K, ±0.9 kJ/mol)

## C7H12FNO2

| isomer | relative enthalpy (kJ/mol) |
| --- | --- |
| CC(=O)[C@@H]1O[C@@H](CN)C[C@@H]1F | 0.0 |
| CC(=O)[C@@H]1O[C@H](CN)C[C@H]1F | 1.6 |
| CC(=O)[C@@H]1O[C@H](CN)C[C@@H]1F | 5.6 |
| CC(=O)[C@@H]1O[C@@H](CN)C[C@H]1F | 6.9 |

## C6H7F4NO

| isomer | relative enthalpy (kJ/mol) |
| --- | --- |
| C=C[C@@H](F)N/C=C\OC(F)(F)F | 0.0 |
| C=C[C@@H](F)N/C=C/OC(F)(F)F | 12.4 |